Calculated acidities (isolated molecules, 298.15 K, machine-learned potential, ±2 kJ/mol)

C=CCC(C)CCN:

ion formed	atom	deprotonation enthalpy (kJ/mol)
C=CCC(C)CC[NH-]	N	1643

C=CCC(C)CNC(C)=O:

ion formed	atom	deprotonation enthalpy (kJ/mol)
C=CCC(C)C[N-]C(C)=O	N	1496
C=CCC(C)CNC([CH2-])=O	C	1565

C=CCC(C)COC(C)=O:

ion formed	atom	deprotonation enthalpy (kJ/mol)
C=CCC(C)COC([CH2-])=O	C	1548

C=CCC(C)C[N+](=O)[O-]:

ion formed	atom	deprotonation enthalpy (kJ/mol)
C=CCC(C)[CH-][N+](=O)[O-]	C	1480

CC(=O)CC(C)CBr:

ion formed	atom	deprotonation enthalpy (kJ/mol)
CC(=O)[CH-]C(C)CBr	C	1490
[CH2-]C(=O)CC(C)CBr	C	1516

CC(=O)CC(C)CC#N:

ion formed	atom	deprotonation enthalpy (kJ/mol)
CC(=O)[CH-]C(C)CC#N	C	1483
[CH2-]C(=O)CC(C)CC#N	C	1498
CC(=O)CC(C)[CH-]C#N	C	1551

CC(=O)CC(C)CC(=O)O:

ion formed	atom	deprotonation enthalpy (kJ/mol)
CC(=O)CC(C)CC(=O)[O-]	O	1416
[CH2-]C(=O)CC(C)CC(=O)O	C	1444
CC(=O)CC(C)[CH-]C(=O)O	C	1512

CC(=O)CC(C)CC(C)=O:

ion formed	atom	deprotonation enthalpy (kJ/mol)
CC(=O)[CH-]C(C)CC(C)=O	C	1501
[CH2-]C(=O)CC(C)CC(C)=O	C	1511

CC(=O)CC(C)CC(N)=O:

ion formed	atom	deprotonation enthalpy (kJ/mol)
[CH2-]C(=O)CC(C)CC(N)=O	C	1466
CC(=O)[CH-]C(C)CC(N)=O	C	1469
CC(=O)CC(C)CC([NH-])=O	N	1497
CC(=O)CC(C)[CH-]C(N)=O	C	1538

CC(=O)CC(C)CC1CC1:

ion formed	atom	deprotonation enthalpy (kJ/mol)
CC(=O)[CH-]C(C)CC1CC1	C	1524
[CH2-]C(=O)CC(C)CC1CC1	C	1528

CC(=O)CC(C)CCO:

ion formed	atom	deprotonation enthalpy (kJ/mol)
CC(=O)[CH-]C(C)CCO	C	1490
[CH2-]C(=O)CC(C)CCO	C	1495
CC(=O)CC(C)CC[O-]	O	1542